Reaction thermochemistry (computed, isolated molecules, 298.15 K, ±0.4 to 0.8 kcal/mol)

reaction,heat of reaction (kcal/mol)
FC(F)c1nnno1 + ClCl → FC(F)(Cl)c1nnno1 + Cl,-25.4
FC(F)c1nnno1 + C → Cc1nnno1 + FCF,-5.3
C#CCc1ccc(F)s1 + ClCl → C#CCc1cc(Cl)c(F)s1 + Cl,-25.8
C#CCc1ccc(F)s1 + C → C#C + CCc1ccc(F)s1,4.9
C#CCc1ccc(F)s1 + O[N+](=O)[O-] → C#CCc1sc(F)cc1[N+](=O)[O-] + O,-27.1
C#CCc1ccc(F)s1 + [H][H] → C=CCc1ccc(F)s1,-42.0
O=C(CCO)CCF + CN → CN=C(CCO)CCF + O,-0.5
O=C(CCO)CCF → O=CCC(=O)CCF + [H][H],20.8
O=C(CCO)CCF + C → CC(=O)CCF + CCO,4.3
O=C(CCO)CCF + NO → OCCC(CCF)=NO + O,-10.9
NC=CBr + O → NCC(O)Br,-10.6
NC=CBr + Br → NCC(Br)Br,-9.2
NC=CBr + O → NC(O)CBr,-12.2
NC=CBr + Br → NC(Br)CBr,-15.8
O=C(CC(=O)OCS)OO + CSC → O=C(O)CC(=O)OCS + CS(C)=O,-48.6
O=C(CC(=O)OCS)OO + C → CCC(=O)OO + O=COCS,5.2
O=C(CC(=O)OCS)OO + C → CCC(=O)OCS + O=COO,5.7
O=C(CC(=O)OCS)OO + [H][H] → O=C(O)CC(=O)OCS + O,-79.1
NCC(=C=O)Cc1ccccc1 + O[N+](=O)[O-] → NCC(=C=O)Cc1ccc([N+](=O)[O-])cc1 + O,-31.0
NCC(=C=O)Cc1ccccc1 + O[N+](=O)[O-] → NCC(=C=O)Cc1ccccc1[N+](=O)[O-] + O,-28.1
NCC(=C=O)Cc1ccccc1 + ClCl → NCC(=C=O)Cc1ccc(Cl)cc1 + Cl,-29.5
NCC(=C=O)Cc1ccccc1 + ClCl → NCC(=C=O)C(Cl)c1ccccc1 + Cl,-28.4